Bond lengths and angles, calculated (gas phase, atoms numbered as in the SMILES, hydrogens last)

CO[C@H]1O[C@H]1B(O)O

| bond | length (Å) |
| --- | --- |
| C1-O2 | 1.421 |
| O2-C3 | 1.369 |
| C3-O4 | 1.410 |
| O4-C5 | 1.473 |
| C5-B6 | 1.573 |
| B6-O7 | 1.357 |
| B6-O8 | 1.354 |
| C5-C3 | 1.459 |
| C1-H9 | 1.090 |
| C1-H10 | 1.085 |
| C1-H11 | 1.092 |
| C3-H12 | 1.087 |
| C5-H13 | 1.084 |
| O7-H14 | 0.959 |
| O8-H15 | 0.962 |

| angle | value (degrees) |
| --- | --- |
| C1-O2-C3 | 111.8 |
| O2-C3-O4 | 116.9 |
| O2-C3-C5 | 118.5 |
| O4-C3-C5 | 61.8 |
| C3-O4-C5 | 60.7 |
| O4-C5-B6 | 113.9 |
| O4-C5-C3 | 57.5 |
| B6-C5-C3 | 120.0 |
| C5-B6-O7 | 118.3 |
| C5-B6-O8 | 120.8 |
| O7-B6-O8 | 120.9 |

CO[C@H]1O[C@@H]1B(O)O

| bond | length (Å) |
| --- | --- |
| C1-O2 | 1.421 |
| O2-C3 | 1.366 |
| C3-O4 | 1.412 |
| O4-C5 | 1.474 |
| C5-B6 | 1.569 |
| B6-O7 | 1.356 |
| B6-O8 | 1.358 |
| C5-C3 | 1.461 |
| C1-H9 | 1.084 |
| C1-H10 | 1.090 |
| C1-H11 | 1.092 |
| C3-H12 | 1.088 |
| C5-H13 | 1.083 |
| O7-H14 | 0.960 |
| O8-H15 | 0.963 |

| angle | value (degrees) |
| --- | --- |
| C1-O2-C3 | 111.7 |
| O2-C3-O4 | 116.9 |
| O2-C3-C5 | 118.0 |
| O4-C3-C5 | 61.7 |
| C3-O4-C5 | 60.8 |
| O4-C5-B6 | 112.9 |
| O4-C5-C3 | 57.5 |
| B6-C5-C3 | 120.4 |
| C5-B6-O7 | 119.9 |
| C5-B6-O8 | 119.0 |
| O7-B6-O8 | 121.1 |

O=C(/C=C\c1ccncc1)OCCO

| bond | length (Å) |
| --- | --- |
| O1=C2 | 1.210 |
| C2-C3 | 1.480 |
| C3=C4 | 1.339 |
| C4-C5 | 1.471 |
| C5:C6 | 1.394 |
| C6:C7 | 1.389 |
| C7:N8 | 1.335 |
| N8:C9 | 1.337 |
| C9:C10 | 1.388 |
| C2-O11 | 1.338 |
| O11-C12 | 1.436 |
| C12-C13 | 1.512 |
| C13-O14 | 1.413 |
| C10:C5 | 1.394 |
| C3-H15 | 1.081 |
| C4-H16 | 1.084 |
| C6-H17 | 1.082 |
| C7-H18 | 1.082 |
| C9-H19 | 1.083 |
| C10-H20 | 1.081 |
| C12-H21 | 1.089 |
| C12-H22 | 1.087 |
| C13-H23 | 1.095 |
| C13-H24 | 1.089 |
| O14-H25 | 0.962 |

| angle | value (degrees) |
| --- | --- |
| O1-C2-C3 | 122.5 |
| O1-C2-O11 | 124.3 |
| C3-C2-O11 | 113.2 |
| C2-C3-C4 | 127.5 |
| C3-C4-C5 | 128.6 |
| C4-C5-C6 | 119.5 |
| C4-C5-C10 | 123.0 |
| C6-C5-C10 | 117.4 |
| C5-C6-C7 | 119.3 |
| C6-C7-N8 | 123.7 |
| C7-N8-C9 | 116.6 |
| N8-C9-C10 | 124.2 |
| C9-C10-C5 | 118.8 |
| C2-O11-C12 | 115.9 |

O=C[C@H]1CS[C@H]1CC(=O)N[C@@H]1CN[C@H]2CC[C@@H]3CCCC[C@H]3C[C@@H]12

| bond | length (Å) |
| --- | --- |
| O1=C2 | 1.211 |
| C2-C3 | 1.509 |
| C3-C4 | 1.534 |
| C4-S5 | 1.833 |
| S5-C6 | 1.838 |
| C6-C7 | 1.516 |
| C7-C8 | 1.516 |
| C8=O9 | 1.227 |
| C8-N10 | 1.348 |
| N10-C11 | 1.451 |
| C11-C12 | 1.515 |
| C12-N13 | 1.460 |
| N13-C14 | 1.479 |
| C14-C15 | 1.525 |
| C15-C16 | 1.527 |
| C16-C17 | 1.526 |
| C17-C18 | 1.529 |
| C18-C19 | 1.522 |
| C19-C20 | 1.522 |
| C20-C21 | 1.522 |
| C21-C22 | 1.531 |
| C22-C23 | 1.531 |
| C23-C24 | 1.527 |
| C6-C3 | 1.557 |
| C24-C11 | 1.544 |
| C24-C14 | 1.556 |
| C22-C17 | 1.532 |
| C2-H25 | 1.098 |
| C3-H26 | 1.089 |
| C4-H27 | 1.087 |
| C4-H28 | 1.085 |
| C6-H29 | 1.086 |
| C7-H30 | 1.092 |
| C7-H31 | 1.092 |
| N10-H32 | 1.007 |
| C11-H33 | 1.088 |
| C12-H34 | 1.089 |
| C12-H35 | 1.097 |
| N13-H36 | 1.011 |
| C14-H37 | 1.093 |
| C15-H38 | 1.094 |
| C15-H39 | 1.094 |
| C16-H40 | 1.093 |
| C16-H41 | 1.096 |
| C17-H42 | 1.099 |
| C18-H43 | 1.092 |
| C18-H44 | 1.096 |
| C19-H45 | 1.094 |
| C19-H46 | 1.091 |
| C20-H47 | 1.091 |
| C20-H48 | 1.094 |
| C21-H49 | 1.096 |
| C21-H50 | 1.092 |
| C22-H51 | 1.099 |
| C23-H52 | 1.093 |
| C23-H53 | 1.095 |
| C24-H54 | 1.091 |

| angle | value (degrees) |
| --- | --- |
| O1-C2-C3 | 122.2 |
| C2-C3-C4 | 115.5 |
| C2-C3-C6 | 116.1 |
| C4-C3-C6 | 95.8 |
| C3-C4-S5 | 91.4 |
| C4-S5-C6 | 77.3 |
| S5-C6-C7 | 112.2 |
| S5-C6-C3 | 90.5 |
| C7-C6-C3 | 116.1 |
| C6-C7-C8 | 111.0 |
| C7-C8-O9 | 121.7 |
| C7-C8-N10 | 115.9 |
| O9-C8-N10 | 122.4 |
| C8-N10-C11 | 121.2 |

O=C[C@H]1CS[C@@H]1CC(=O)N[C@H]1CN[C@@H]2CC[C@H]3CCCC[C@@H]3C[C@@H]21

| bond | length (Å) |
| --- | --- |
| O1=C2 | 1.208 |
| C2-C3 | 1.497 |
| C3-C4 | 1.545 |
| C4-S5 | 1.832 |
| S5-C6 | 1.843 |
| C6-C7 | 1.521 |
| C7-C8 | 1.514 |
| C8=O9 | 1.227 |
| C8-N10 | 1.347 |
| N10-C11 | 1.448 |
| C11-C12 | 1.515 |
| C12-N13 | 1.460 |
| N13-C14 | 1.477 |
| C14-C15 | 1.526 |
| C15-C16 | 1.527 |
| C16-C17 | 1.526 |
| C17-C18 | 1.530 |
| C18-C19 | 1.522 |
| C19-C20 | 1.522 |
| C20-C21 | 1.522 |
| C21-C22 | 1.531 |
| C22-C23 | 1.531 |
| C23-C24 | 1.525 |
| C6-C3 | 1.534 |
| C24-C11 | 1.546 |
| C24-C14 | 1.557 |
| C22-C17 | 1.532 |
| C2-H25 | 1.106 |
| C3-H26 | 1.092 |
| C4-H27 | 1.089 |
| C4-H28 | 1.085 |
| C6-H29 | 1.089 |
| C7-H30 | 1.091 |
| C7-H31 | 1.092 |
| N10-H32 | 1.006 |
| C11-H33 | 1.088 |
| C12-H34 | 1.098 |
| C12-H35 | 1.089 |
| N13-H36 | 1.011 |
| C14-H37 | 1.093 |
| C15-H38 | 1.094 |
| C15-H39 | 1.094 |
| C16-H40 | 1.093 |
| C16-H41 | 1.096 |
| C17-H42 | 1.099 |
| C18-H43 | 1.092 |
| C18-H44 | 1.096 |
| C19-H45 | 1.091 |
| C19-H46 | 1.094 |
| C20-H47 | 1.091 |
| C20-H48 | 1.094 |
| C21-H49 | 1.096 |
| C21-H50 | 1.092 |
| C22-H51 | 1.099 |
| C23-H52 | 1.095 |
| C23-H53 | 1.093 |
| C24-H54 | 1.091 |

| angle | value (degrees) |
| --- | --- |
| O1-C2-C3 | 124.2 |
| C2-C3-C4 | 115.0 |
| C2-C3-C6 | 115.9 |
| C4-C3-C6 | 96.9 |
| C3-C4-S5 | 90.8 |
| C4-S5-C6 | 77.7 |
| S5-C6-C7 | 117.0 |
| S5-C6-C3 | 90.8 |
| C7-C6-C3 | 118.4 |
| C6-C7-C8 | 112.7 |
| C7-C8-O9 | 121.9 |
| C7-C8-N10 | 115.8 |
| O9-C8-N10 | 122.3 |
| C8-N10-C11 | 121.3 |

O=CCCCc1ccccc1

| bond | length (Å) |
| --- | --- |
| O1=C2 | 1.208 |
| C2-C3 | 1.501 |
| C3-C4 | 1.520 |
| C4-C5 | 1.533 |
| C5-C6 | 1.505 |
| C6:C7 | 1.394 |
| C7:C8 | 1.392 |
| C8:C9 | 1.389 |
| C9:C10 | 1.392 |
| C10:C11 | 1.389 |
| C11:C6 | 1.397 |
| C2-H12 | 1.106 |
| C3-H13 | 1.094 |
| C3-H14 | 1.095 |
| C4-H15 | 1.091 |
| C4-H16 | 1.090 |
| C5-H17 | 1.089 |
| C5-H18 | 1.091 |
| C7-H19 | 1.083 |
| C8-H20 | 1.081 |
| C9-H21 | 1.081 |
| C10-H22 | 1.081 |
| C11-H23 | 1.083 |

| angle | value (degrees) |
| --- | --- |
| O1-C2-C3 | 124.8 |
| C2-C3-C4 | 114.6 |
| C3-C4-C5 | 113.5 |
| C4-C5-C6 | 112.7 |
| C5-C6-C7 | 120.9 |
| C5-C6-C11 | 120.7 |
| C7-C6-C11 | 118.4 |
| C6-C7-C8 | 121.0 |
| C7-C8-C9 | 120.1 |
| C8-C9-C10 | 119.5 |
| C9-C10-C11 | 120.1 |
| C10-C11-C6 | 120.9 |